**Enthalpies of isomers (computed, gas phase, 298.15 K)**

C7H13OPS (±0.02 eV):

isomer                   relative enthalpy (eV)
C=CCC(=O)SCP(C)C         0.000
C=C[C@@H](S)O/C=C/P(C)C  1.156
C=C[C@@H](O/C=C\S)P(C)C  1.201

C10H15N5S (±0.011 eV):

isomer                                relative enthalpy (eV)
C#C[C@@H]1CNCC[C@@H](CSc2nn[nH]n2)C1  0.000
C#C[C@@H]1CNCC[C@H](CSc2nn[nH]n2)C1   0.026

C11H17NO2 (±0.01 eV):

isomer                          relative enthalpy (eV)
C=C[C@@H](N/C=C\CC(=O)O)C1CCC1  0.000
C=C[C@@H](N/C=C/CC(=O)O)C1CCC1  0.123

C5H9NO2S (±0.018 eV):

isomer                      relative enthalpy (eV)
NC[C@@H]1C[C@@H](S)OC1=O    0.000
CS[C@@H]1C[C@@H](N)C(=O)O1  0.085

C6H12O5S (±0.02 eV):

isomer                        relative enthalpy (eV)
CS(=O)(=O)[C@@H](O)CC(=O)CCO  0.000
COCC(=O)C[C@@H](O)S(C)(=O)=O  0.600
COC(CC=O)(OC)S(C)(=O)=O       1.250

C11H22O2 (±0.01 eV):

isomer                                relative enthalpy (eV)
CC(C)(C)[C@@H]1C[C@H](CO)CC[C@@H]1O   0.000
CC(C)(C)[C@@H]1C[C@H](CO)CC[C@H]1O    0.041
CC(C)(C)[C@@H]1C[C@@H](CO)CC[C@@H]1O  0.071
CC(C)(C)[C@@H]1C[C@@H](CO)CC[C@H]1O   0.107